## Isomers (calculated, gas phase, 298.15 K, ±1.1 kJ/mol)

### C13H20OSi

isomer: ΔH relative to the lowest isomer listed (kJ/mol)
- COc1ccc([C@H]2CC[C@H]([SiH3])CC2)cc1: 0
- COc1ccc([C@H]2CC[C@@H]([SiH3])CC2)cc1: 5

### C13H15NO2

- CC(=O)NC/C=C/C(=O)Cc1ccccc1: 0
- CC(=O)NC/C=C\C(=O)Cc1ccccc1: 4

### C15H15NO2

- Nc1ccc(/C=C\OCOc2ccccc2)cc1: 0
- Nc1ccc(/C=C/OCOc2ccccc2)cc1: 3

### C14H23NO4

- COC(=O)[C@@H](O[C@H]1CCCN1)[C@@H]1CC[C@@H]2OCC[C@H]12: 0
- COC(=O)[C@@H](O[C@@H]1CCCN1)[C@@H]1CC[C@@H]2OCC[C@H]12: 6
- COC(=O)[C@@H](O[C@@H]1CCCN1)[C@@H]1CC[C@@H]2OCC[C@@H]12: 44
- COC(=O)[C@@H](O[C@H]1CCCN1)[C@@H]1CC[C@@H]2OCC[C@@H]12: 48